Bonds broken and formed, calculated (gas phase, 298.15 K, bond dissociation enthalpies in kJ/mol, ±2 kJ/mol):

CCOC1NC(C)OCCC1C + N → CN + COC1NC(C)OCCC1C; broken C-C in CCOC1NC(C)OCCC1C 366, N-H in N 449; formed C-N in CN 352, C-H in COC1NC(C)OCCC1C 392; ΔH 815 - 744 = 71 kJ/mol

CC(=O)c1ccncn1 + N → CC(N)=O + c1cncnc1; broken C-C in CC(=O)c1ccncn1 386, N-H in N 449; formed C-N in CC(N)=O 410, C-H in c1cncnc1 446; ΔH 835 - 856 = -21 kJ/mol

C[Si](C)(C)CCC=O + BrBr → Br + C[Si](C)(C)CC(Br)C=O; broken H-C in C[Si](C)(C)CCC=O 359, Br-Br in BrBr 192; formed H-Br in Br 365, C-Br in C[Si](C)(C)CC(Br)C=O 235; ΔH 551 - 600 = -49 kJ/mol

CN(C)C1CC(C#N)CO1 + S → N#CC1COC(S)C1 + CNC; broken C-N in CN(C)C1CC(C#N)CO1 336, S-H in S 380; formed C-S in N#CC1COC(S)C1 297, N-H in CNC 393; ΔH 716 - 690 = 26 kJ/mol

CC(CN)c1ccncc1 + BrBr → Brc1ccncc1 + CC(Br)CN; broken C-C in CC(CN)c1ccncc1 428, Br-Br in BrBr 192; formed C-Br in Brc1ccncc1 339, C-Br in CC(Br)CN 305; ΔH 620 - 644 = -24 kJ/mol